# Bond dissociation enthalpies, calculated (isolated molecules, 298.15 K, from a machine-learned potential, ±0.5 kcal/mol)

## OCCC(O)CCl

{"bond": "O-H", "radicals_formed": "[O]C(CCl)CCO + [H] (hydrogen atom)", "bond_dissociation_enthalpy_kcal_per_mol": 108.1}
{"bond": "O-H", "radicals_formed": "[O]CCC(O)CCl + [H] (hydrogen atom)", "bond_dissociation_enthalpy_kcal_per_mol": 106.7}
{"bond": "C-H", "radicals_formed": "OC[CH]C(O)CCl + [H] (hydrogen atom)", "bond_dissociation_enthalpy_kcal_per_mol": 101.4}
{"bond": "C-H", "radicals_formed": "OCCC(O)[CH]Cl + [H] (hydrogen atom)", "bond_dissociation_enthalpy_kcal_per_mol": 99.4}
{"bond": "C-O", "radicals_formed": "OCC[CH]CCl + [OH] (hydroxyl radical)", "bond_dissociation_enthalpy_kcal_per_mol": 96.0}
{"bond": "C-O", "radicals_formed": "[OH] (hydroxyl radical) + [CH2]CC(O)CCl", "bond_dissociation_enthalpy_kcal_per_mol": 95.7}
{"bond": "C-H", "radicals_formed": "O[CH]CC(O)CCl + [H] (hydrogen atom)", "bond_dissociation_enthalpy_kcal_per_mol": 94.7}
{"bond": "C-H", "radicals_formed": "OCC[C](O)CCl + [H] (hydrogen atom)", "bond_dissociation_enthalpy_kcal_per_mol": 91.4}
{"bond": "C-C", "radicals_formed": "[CH2]O + [CH2]C(O)CCl", "bond_dissociation_enthalpy_kcal_per_mol": 89.1}
{"bond": "C-C", "radicals_formed": "[CH2]CO + O[CH]CCl", "bond_dissociation_enthalpy_kcal_per_mol": 87.9}
{"bond": "C-Cl", "radicals_formed": "[CH2]C(O)CCO + [Cl] (chlorine atom)", "bond_dissociation_enthalpy_kcal_per_mol": 86.9}
{"bond": "C-C", "radicals_formed": "O[CH]CCO + [CH2]Cl", "bond_dissociation_enthalpy_kcal_per_mol": 85.5}

## [N-]=[N+]=NCC(O)CCO

{"bond": "O-H", "radicals_formed": "[N-]=[N+]=NCC([O])CCO + [H] (hydrogen atom)", "bond_dissociation_enthalpy_kcal_per_mol": 107.6}
{"bond": "O-H", "radicals_formed": "[N-]=[N+]=NCC(O)CC[O] + [H] (hydrogen atom)", "bond_dissociation_enthalpy_kcal_per_mol": 106.0}
{"bond": "C-H", "radicals_formed": "[N-]=[N+]=NCC(O)[CH]CO + [H] (hydrogen atom)", "bond_dissociation_enthalpy_kcal_per_mol": 101.0}
{"bond": "C-O", "radicals_formed": "[N-]=[N+]=NC[CH]CCO + [OH] (hydroxyl radical)", "bond_dissociation_enthalpy_kcal_per_mol": 97.3}
{"bond": "C-O", "radicals_formed": "[CH2]CC(O)CN=[N+]=[N-] + [OH] (hydroxyl radical)", "bond_dissociation_enthalpy_kcal_per_mol": 95.4}
{"bond": "C-H", "radicals_formed": "[N-]=[N+]=NCC(O)C[CH]O + [H] (hydrogen atom)", "bond_dissociation_enthalpy_kcal_per_mol": 93.1}
{"bond": "C-H", "radicals_formed": "[N-]=[N+]=N[CH]C(O)CCO + [H] (hydrogen atom)", "bond_dissociation_enthalpy_kcal_per_mol": 92.3}
{"bond": "C-H", "radicals_formed": "[N-]=[N+]=NC[C](O)CCO + [H] (hydrogen atom)", "bond_dissociation_enthalpy_kcal_per_mol": 92.1}
{"bond": "C-C", "radicals_formed": "[CH2]C(O)CN=[N+]=[N-] + [CH2]O", "bond_dissociation_enthalpy_kcal_per_mol": 88.6}
{"bond": "C-C", "radicals_formed": "[N-]=[N+]=NC[CH]O + [CH2]CO", "bond_dissociation_enthalpy_kcal_per_mol": 88.6}
{"bond": "C-C", "radicals_formed": "[CH2]N=[N+]=[N-] + O[CH]CCO", "bond_dissociation_enthalpy_kcal_per_mol": 77.7}
{"bond": "C-N", "radicals_formed": "[N]=[N+]=[N-] + [CH2]C(O)CCO", "bond_dissociation_enthalpy_kcal_per_mol": 73.7}

## C#CCC(=NC)OC

{"bond": "C-H", "radicals_formed": "[C]#CCC(=NC)OC + [H] (hydrogen atom)", "bond_dissociation_enthalpy_kcal_per_mol": 133.6}
{"bond": "C-C", "radicals_formed": "[C]#C + [CH2]C(=NC)OC", "bond_dissociation_enthalpy_kcal_per_mol": 116.2}
{"bond": "C-H", "radicals_formed": "C#CCC(=NC)O[CH2] + [H] (hydrogen atom)", "bond_dissociation_enthalpy_kcal_per_mol": 99.2}
{"bond": "C-O", "radicals_formed": "C#CC[C]=NC + C[O] (methoxy radical)", "bond_dissociation_enthalpy_kcal_per_mol": 95.9}
{"bond": "C-H", "radicals_formed": "C#CCC(=N[CH2])OC + [H] (hydrogen atom)", "bond_dissociation_enthalpy_kcal_per_mol": 89.3}
{"bond": "C-H", "radicals_formed": "C#C[CH]C(=NC)OC + [H] (hydrogen atom)", "bond_dissociation_enthalpy_kcal_per_mol": 88.1}
{"bond": "C-C", "radicals_formed": "C#C[CH2] + CN=[C]OC", "bond_dissociation_enthalpy_kcal_per_mol": 80.5}
{"bond": "C-N", "radicals_formed": "C#CCC(=[N])OC + [CH3] (methyl radical)", "bond_dissociation_enthalpy_kcal_per_mol": 79.6}
{"bond": "C-O", "radicals_formed": "C#CCC([O])=NC + [CH3] (methyl radical)", "bond_dissociation_enthalpy_kcal_per_mol": 71.8}